Vibrations (calculated, isolated molecules, harmonic)

**COC(=O)c1c([Si](C)(C)C)cccc1S(C)(=O)=O, C12H18O4SSi**

Frequencies (harmonic, cm-1): 41, 46, 66, 87, 103, 107, 119, 140, 144, 154, 164, 177, 178, 198, 204, 213, 219, 230, 242, 251, 271, 285, 319, 330, 371, 390, 407, 466, 483, 544, 562, 574, 636, 682, 700, 705, 716, 732, 764, 775, 776, 786, 809, 826, 843, 864, 866, 877, 958, 983, 992, 997, 1010, 1086, 1122, 1162, 1172, 1184, 1191, 1225, 1233, 1286, 1291, 1294, 1298, 1323, 1353, 1371, 1447, 1455, 1457, 1459, 1462, 1468, 1472, 1473, 1478, 1480, 1484, 1495, 1506, 1599, 1621, 1780, 3028, 3030, 3034, 3057, 3065, 3107, 3109, 3111, 3116, 3130, 3136, 3150, 3163, 3181, 3181, 3184, 3199, 3216
Zero-point energy: 743.5 kJ/mol
Entropy at 298.15 K (vibrations below 60 cm^-1 counted as 60): 623.2 J/(mol K)
Rotational constants (GHz): 0.570, 0.277, 0.216

**C=CCCC(=O)C=C, C7H10O**

Frequencies (harmonic, cm-1): 45, 80, 110, 126, 220, 250, 341, 417, 427, 530, 556, 658, 695, 762, 864, 923, 935, 973, 984, 1011, 1027, 1034, 1057, 1145, 1207, 1230, 1280, 1306, 1316, 1364, 1398, 1450, 1458, 1463, 1485, 1668, 1692, 1739, 3034, 3049, 3079, 3099, 3140, 3157, 3170, 3185, 3234, 3249
Zero-point energy: 398.5 kJ/mol
Entropy at 298.15 K (vibrations below 60 cm^-1 counted as 60): 390.5 J/(mol K)
Rotational constants (GHz): 4.215, 1.055, 0.964